**Geometry (calculated, isolated molecules, Å, at the energy minimum)**

19
C5H11NOS
C -0.4729 1.6302 0.1853
C 1.3532 -0.7282 -1.8832
C -0.9734 0.2985 2.1126
H -1.7405 1.0102 2.4135
H -1.2747 -0.6934 2.4444
H -0.7668 -0.2148 -1.8115
H -0.0345 0.5643 2.6108
S 2.3470 -1.3075 -0.5006
H 1.5673 -1.3223 -2.7681
C -0.0699 -0.9189 -1.3626
H 1.5793 0.3189 -2.0793
C -0.0493 -0.7516 0.1726
N -0.8594 0.3102 0.6612
H -0.3776 -1.6729 0.6551
H -0.4227 1.6438 -0.9013
H -1.2316 2.3465 0.4956
H 0.4962 1.9500 0.5813
H -0.4101 -1.9246 -1.5975
O 1.3404 -0.5386 0.5716

Structure: CN(C)[C@H]1CCSO1

15
C6H7ClO
C -1.1220 2.3450 0.8252
H -0.0354 1.2566 2.3232
C -0.6903 1.0412 1.4791
H 2.1651 -0.8936 -1.6824
C 1.0049 -2.7327 -1.3818
Cl -1.9872 3.3675 2.0022
H -1.7984 2.1631 -0.0037
C 0.0009 0.1915 0.5123
C 1.2242 -1.2838 -1.3160
H -1.5655 0.5241 1.8717
H 1.7927 -3.3662 -1.7678
H 0.3197 -3.1815 -0.6756
H -0.2652 2.9112 0.4748
O 0.4023 -1.8639 -2.3365
C 0.5543 -0.4786 -0.3248

Structure: ClCCC#C[C@H]1CO1

35
C11H15F3N4OS
N -1.4863 0.6423 -3.8104
H 1.5590 -1.5527 0.8760
H 2.2076 -1.8433 -2.8275
H -0.4560 0.4606 -5.6158
H -1.0161 -2.0302 -0.7149
C -0.4426 -1.1595 1.6282
F -0.1321 3.4991 3.7230
C -0.0636 -0.6158 2.9881
H 0.3196 -1.4128 3.6256
H -1.6498 0.1440 0.2721
H 1.3375 0.6322 0.0696
C 0.5556 -1.9676 0.7799
H 2.2460 -2.4055 -1.1466
F -0.4391 4.3326 1.7737
N 0.6640 -1.1408 -1.6297
H 1.1714 2.5446 1.5792
C -0.8683 3.3855 2.6179
C 1.6045 -2.1922 -1.9966
C 0.3465 0.9716 0.3677
C 0.4993 1.6951 1.6895
H 0.5871 -3.0473 0.9049
C -0.6268 -0.2040 0.4190
O -0.8138 2.1620 2.0715
C -0.4951 0.2272 -4.5665
S 1.2339 0.6434 2.9552
H -0.9355 -0.1849 3.4784
F -2.1276 3.6423 2.9227
H 1.0915 -3.1102 -2.3005
C -0.1513 -1.4013 -0.4637
H 0.0138 1.6861 -0.3876
N -1.1389 0.1235 -2.5950
H -1.3610 -1.7389 1.7428
C 0.0269 -0.5502 -2.6935
N 0.4625 -0.5139 -3.9409
H -1.7225 0.2795 -1.7956

Structure: CN(c1ncn[nH]1)[C@H]1C[C@H]2CS[C@H](OC(F)(F)F)C[C@H]21

35
C11H15F3N4OS
F -3.1111 -3.0287 1.4053
C 0.3687 2.0975 -1.2101
H 3.8097 1.4027 -1.0068
H -2.7339 2.8561 -1.0897
H -0.8766 0.4142 1.9858
H -2.6149 -1.0869 -0.0138
C -0.9205 1.8428 -0.4044
F -4.4121 -2.3064 2.9645
N 2.0511 0.2019 -0.9401
C -2.3356 1.8568 -0.9152
H -2.4370 1.2762 -1.8332
C -0.9986 -0.2132 1.1018
F -4.8258 -1.8471 0.8993
H 2.5359 -3.0933 1.9969
S -3.3930 1.1600 0.3982
O -3.1333 -0.8788 1.9807
H -0.8751 2.4255 0.5188
C 3.0726 0.9352 -1.6692
H 2.5960 1.7084 -2.2629
C -3.8587 -1.9925 1.8084
N 1.8902 -1.4079 0.8359
C -2.4807 -0.3781 0.8043
N 3.8342 -2.5178 0.4679
H -0.5785 -0.1819 -1.0007
H 0.2778 1.7198 -2.2297
H -0.5694 -1.1919 1.3063
C 1.0263 1.0199 -0.3095
H 3.5880 0.2700 -2.3607
C 2.7388 -2.4179 1.1845
N 3.6803 -1.4875 -0.4153
H 0.7881 3.1008 -1.2155
C 2.5130 -0.8486 -0.1858
C -0.3893 0.4376 -0.1152
H 4.3848 -1.3134 -1.1050
H 1.3888 1.4666 0.6241

Structure: CN(c1ncn[nH]1)[C@H]1C[C@H]2CS[C@H](OC(F)(F)F)C[C@@H]21